## Computed proton affinities (gas phase, 298.15 K, machine-learned potential, ±1.9 kJ/mol)

### BrC1CC1C1CO1

ion formed: atom, proton affinity (kJ/mol)
BrC1CC1C1C[OH+]1: O, 811.8

### COCC(C)C(N)=O

COCC(C)C(N)=[OH+]: O, 924.2